## Computed bond dissociation enthalpies of NCc1cc(N)on1 (gas phase, 298.15 K, ±0.5 kcal/mol)

{"bond": "C-N", "radicals_formed": "[NH2] + [CH2]c1cc(N)on1", "bond_dissociation_enthalpy_kcal_per_mol": 76.4}
{"bond": "C-C", "radicals_formed": "[CH2]N + Nc1c[c]no1", "bond_dissociation_enthalpy_kcal_per_mol": 100.5}
{"bond": "C-N", "radicals_formed": "NCc1c[c]on1 + [NH2]", "bond_dissociation_enthalpy_kcal_per_mol": 112.0}
{"bond": "N-H", "radicals_formed": "[NH]Cc1cc(N)on1 + [H]", "bond_dissociation_enthalpy_kcal_per_mol": 100.5}
{"bond": "C-H", "radicals_formed": "N[CH]c1cc(N)on1 + [H]", "bond_dissociation_enthalpy_kcal_per_mol": 81.1}
{"bond": "C-H", "radicals_formed": "NCc1[c]c(N)on1 + [H]", "bond_dissociation_enthalpy_kcal_per_mol": 121.5}
{"bond": "N-H", "radicals_formed": "[NH]c1cc(CN)no1 + [H]", "bond_dissociation_enthalpy_kcal_per_mol": 86.8}